## Tautomers (computed, gas phase, 298.15 K, ±0.5 kcal/mol)

tautomer A	tautomer B	ΔH (A to B) (kcal/mol)	ΔG (A to B) (kcal/mol)
CS(=O)C(=O)CC(=O)[Si](C)(C)C	CS(=O)C(O)=CC(=O)[Si](C)(C)C	2.3	2.4
CS(=O)C(=O)CC(=O)[Si](C)(C)C	CS(=O)C(=O)C=C(O)[Si](C)(C)C	-3.2	-3.0